Proton affinities, calculated (gas phase, 298.15 K, ±0.5 kcal/mol)

**C1CCCNCCC1**

| ion formed | atom | proton affinity (kcal/mol) |
| --- | --- | --- |
| C1CCC[NH2+]CCC1 | N | 231.4 |

**C1CCCOCC1**

| ion formed | atom | proton affinity (kcal/mol) |
| --- | --- | --- |
| C1CCC[OH+]CC1 | O | 200.1 |

**C1CCCSCC1**

| ion formed | atom | proton affinity (kcal/mol) |
| --- | --- | --- |
| C1CCC[SH+]CC1 | S | 205.4 |

**C1CCCSCCC1**

| ion formed | atom | proton affinity (kcal/mol) |
| --- | --- | --- |
| C1CCC[SH+]CCC1 | S | 207.7 |

**C1CCNC23NCCCOC2CC3CC1**

| ion formed | atom | proton affinity (kcal/mol) |
| --- | --- | --- |
| C1CCNC23[NH2+]CCCOC2CC3CC1 | N | 232.8 |
| C1CC[NH2+]C23NCCCOC2CC3CC1 | N | 231.6 |

**C1CCNC2CCCC2CC1**

| ion formed | atom | proton affinity (kcal/mol) |
| --- | --- | --- |
| C1CC[NH2+]C2CCCC2CC1 | N | 232.5 |

**C1CCNC2CCCCC3CSCCC32CC1**

| ion formed | atom | proton affinity (kcal/mol) |
| --- | --- | --- |
| C1CC[NH2+]C2CCCCC3CSCCC32CC1 | N | 232.1 |
| C1CCNC2CCCCC3C[SH+]CCC32CC1 | S | 210.8 |

**C1CCNC2CCCCNC2CC1**

| ion formed | atom | proton affinity (kcal/mol) |
| --- | --- | --- |
| C1CCNC2CCCC[NH2+]C2CC1 | N | 238.0 |
| C1CC[NH2+]C2CCCCNC2CC1 | N | 237.4 |